Computed electron affinities of radicals (gas phase, 298.15 K, from a machine-learned potential, ±0.5 kcal/mol)

radical: anion; electron affinity (kcal/mol)
Cc1ncccc1[S]: Cc1ncccc1[S-]; 60.0